Conformers, computed (gas phase, atoms numbered as in the SMILES, hydrogens last, ±0.4 kJ/mol):

N#Cc1ccc([C@@H]2CC[C@@H]2CC(=O)O)cc1

conformer	shape	relative energy (kJ/mol)
1	C5-C6-C7-C8 20°; C9-C10-C11-C12 -176°; C10-C11-C12-O13 -1°; C11-C12-O14-H27 -180°	0.0
2	C5-C6-C7-C8 -180°; C9-C10-C11-C12 180°; C10-C11-C12-O13 -32°; C11-C12-O14-H27 178°	2.4
3	C5-C6-C7-C8 -13°; C9-C10-C11-C12 75°; C10-C11-C12-O13 6°; C11-C12-O14-H27 -179°	4.8
4	C5-C6-C7-C8 20°; C9-C10-C11-C12 69°; C10-C11-C12-O13 7°; C11-C12-O14-H27 -179°	6.4

NS(=O)(=O)[C@@H](CO)c1n[nH]nc1NO

conformer	shape	relative energy (kJ/mol)
1	H15-N1-S2-O3 -21°; N1-S2-C5-C6 -164°; S2-C5-C6-O7 -161°; C5-C6-O7-H20 -53°; S2-C5-C8-N9 149°; hydrogen bond O14-H···O3 1.87 Å	0.0
2	H15-N1-S2-O3 143°; N1-S2-C5-C6 -70°; S2-C5-C6-O7 -72°; C5-C6-O7-H20 60°; S2-C5-C8-N9 -109°; hydrogen bond O7-H···O3 2.06 Å; hydrogen bond N13-H···O4 2.09 Å	1.5
3	H15-N1-S2-O3 -46°; N1-S2-C5-C6 -156°; S2-C5-C6-O7 -166°; C5-C6-O7-H20 -170°; S2-C5-C8-N9 135°; hydrogen bond O14-H···O3 1.89 Å	4.3
4	H15-N1-S2-O3 129°; N1-S2-C5-C6 62°; S2-C5-C6-O7 -176°; C5-C6-O7-H20 -72°; S2-C5-C8-N9 -113°; hydrogen bond O7-H···N9 2.25 Å; hydrogen bond N13-H···O3 2.04 Å	6.5
5	H15-N1-S2-O3 -6°; N1-S2-C5-C6 70°; S2-C5-C6-O7 -165°; C5-C6-O7-H20 -62°; S2-C5-C8-N9 132°; hydrogen bond O14-H···O4 1.94 Å	7.0